# Reaction energies (computed, isolated molecules, 298.15 K, ±2 kJ/mol)

reaction	type	reaction enthalpy (kJ/mol)
CC(C#N)CF + methane, C → ethane, CC + N#CCCF	exchange of groups with methane	18
CC(C#N)CF + water, O → CC(CF)C(N)=O	addition of water to the C≡N bond	-78
CC(C#N)CF + chlorine, ClCl → CC(C#N)C(F)Cl + hydrogen chloride, Cl	chlorination of a saturated carbon	-122
CC(C#N)CF + methane, C → acetonitrile, CC#N + CCCF	exchange of groups with methane	5
CC(C#N)CF + chlorine, ClCl → N#CC(CF)CCl + hydrogen chloride, Cl	chlorination of a saturated carbon	-108
COc1nc(C=O)cs1 + chlorine, ClCl → COc1nc(C=O)c(Cl)s1 + hydrogen chloride, Cl	chlorination of the aromatic ring	-94
COc1nc(C=O)cs1 + methanol, CO → COc1nc(C(O)OC)cs1	addition of methanol to the carbonyl group	-39
COc1nc(C=O)cs1 + water, O → COc1nc(C(O)O)cs1	hydration of the carbonyl group	-18
COc1nc(C=O)cs1 + chlorine, ClCl → O=Cc1csc(OCCl)n1 + hydrogen chloride, Cl	chlorination of a saturated carbon	-117
COc1nc(C=O)cs1 + hydrogen, [H][H] → COc1nc(CO)cs1	hydrogenation of the C=O bond	-67
COc1nc(C=O)cs1 + nitric acid, O[N+](=O)[O-] → COc1nc(C=O)c([N+](=O)[O-])s1 + water, O	nitration of the aromatic ring with nitric acid	-82
COc1nc(C=O)cs1 + hydrogen cyanide, C#N → COc1nc(C(O)C#N)cs1	addition of hydrogen cyanide to the carbonyl group	-44
COc1nc(C=O)cs1 + methane, C → formaldehyde, C=O + COc1nc(C)cs1	exchange of groups with methane	44
N,N-dimethylformamide, CN(C)C=O + chlorine, ClCl → CN(C=O)CCl + hydrogen chloride, Cl	chlorination of a saturated carbon	-125
N,N-dimethylformamide, CN(C)C=O + hydrogen peroxide, OO → CN(C)C(=O)O + water, O	oxidation of the C(=O)-H group with hydrogen peroxide	-342
N,N-dimethylformamide, CN(C)C=O + water, O → dimethylamine, CNC + formic acid, O=CO	hydrolysis of the C(=O)-N bond	40
COC(=O)CCN + methane, C → CCCN + methyl formate, COC=O	exchange of groups with methane	46
COC(=O)CCN + chlorine, ClCl → COC(=O)CC(N)Cl + hydrogen chloride, Cl	chlorination of a saturated carbon	-146
COC(=O)CCN + chlorine, ClCl → COC(=O)C(Cl)CN + hydrogen chloride, Cl	chlorination of a saturated carbon	-111
COC(=O)CCN + water, O → methanol, CO + NCCC(=O)O	hydrolysis of the C(=O)-O bond	20
COC(=O)CCN + methane, C → ethylamine, CCN + methyl acetate, COC(C)=O	exchange of groups with methane	16
Nc1ccncc1S + chlorine, ClCl → Nc1ccnc(Cl)c1S + hydrogen chloride, Cl	chlorination of the aromatic ring	-122
Nc1ccncc1S + nitric acid, O[N+](=O)[O-] → Nc1cc([N+](=O)[O-])ncc1S + water, O	nitration of the aromatic ring with nitric acid	-121
Nc1ccncc1S + chlorine, ClCl → Nc1cc(Cl)ncc1S + hydrogen chloride, Cl	chlorination of the aromatic ring	-129
Nc1ccncc1S + nitric acid, O[N+](=O)[O-] → Nc1c(S)cncc1[N+](=O)[O-] + water, O	nitration of the aromatic ring with nitric acid	-126
C#Cc1cnn[nH]1 + hydrogen, [H][H] → C=Cc1cnn[nH]1	hydrogenation of the C#C bond to C=C	-178
C#Cc1cnn[nH]1 + nitric acid, O[N+](=O)[O-] → C#Cc1[nH]nnc1[N+](=O)[O-] + water, O	nitration of the aromatic ring with nitric acid	-90
C#Cc1cnn[nH]1 + chlorine, ClCl → C#Cc1[nH]nnc1Cl + hydrogen chloride, Cl	chlorination of the aromatic ring	-107
C#Cc1cnn[nH]1 + methane, C → acetylene, C#C + Cc1cnn[nH]1	exchange of groups with methane	24